## Bond strengths (computed, isolated molecules, 298.15 K, ±0.02 eV)

### C=Cc1ncc(C(F)(F)F)cn1

{"bond": "C-C", "radicals_formed": "vinyl radical ([CH]=C) + FC(F)(F)c1cn[c]nc1", "bond_dissociation_enthalpy_ev": 5.031}
{"bond": "C-C", "radicals_formed": "C=Cc1nc[c]cn1 + F[C](F)F", "bond_dissociation_enthalpy_ev": 4.782}
{"bond": "C-F", "radicals_formed": "C=Cc1ncc([C](F)F)cn1 + fluorine atom ([F])", "bond_dissociation_enthalpy_ev": 5.102}
{"bond": "C-H", "radicals_formed": "[CH]=Cc1ncc(C(F)(F)F)cn1 + hydrogen atom ([H])", "bond_dissociation_enthalpy_ev": 4.886}
{"bond": "C-H", "radicals_formed": "C=[C]c1ncc(C(F)(F)F)cn1 + hydrogen atom ([H])", "bond_dissociation_enthalpy_ev": 4.894}
{"bond": "C-H", "radicals_formed": "C=Cc1n[c]c(C(F)(F)F)cn1 + hydrogen atom ([H])", "bond_dissociation_enthalpy_ev": 4.631}

### C=Cc1ncc(C(N)=O)cn1

{"bond": "C-C", "radicals_formed": "vinyl radical ([CH]=C) + NC(=O)c1cn[c]nc1", "bond_dissociation_enthalpy_ev": 5.015}
{"bond": "C-C", "radicals_formed": "C=Cc1nc[c]cn1 + N[C]=O", "bond_dissociation_enthalpy_ev": 4.398}
{"bond": "C-N", "radicals_formed": "C=Cc1ncc([C]=O)cn1 + amino radical ([NH2])", "bond_dissociation_enthalpy_ev": 4.276}
{"bond": "C-H", "radicals_formed": "[CH]=Cc1ncc(C(N)=O)cn1 + hydrogen atom ([H])", "bond_dissociation_enthalpy_ev": 4.881}
{"bond": "C-H", "radicals_formed": "C=[C]c1ncc(C(N)=O)cn1 + hydrogen atom ([H])", "bond_dissociation_enthalpy_ev": 4.880}
{"bond": "C-H", "radicals_formed": "C=Cc1n[c]c(C(N)=O)cn1 + hydrogen atom ([H])", "bond_dissociation_enthalpy_ev": 4.487}
{"bond": "N-H", "radicals_formed": "C=Cc1ncc(C([NH])=O)cn1 + hydrogen atom ([H])", "bond_dissociation_enthalpy_ev": 4.809}

### C=Cc1ncc(CN)cn1

{"bond": "C-C", "radicals_formed": "vinyl radical ([CH]=C) + NCc1cn[c]nc1", "bond_dissociation_enthalpy_ev": 4.982}
{"bond": "C-C", "radicals_formed": "C=Cc1nc[c]cn1 + [CH2]N", "bond_dissociation_enthalpy_ev": 4.220}
{"bond": "C-N", "radicals_formed": "[CH2]c1cnc(C=C)nc1 + amino radical ([NH2])", "bond_dissociation_enthalpy_ev": 3.136}
{"bond": "C-H", "radicals_formed": "[CH]=Cc1ncc(CN)cn1 + hydrogen atom ([H])", "bond_dissociation_enthalpy_ev": 4.874}
{"bond": "C-H", "radicals_formed": "C=[C]c1ncc(CN)cn1 + hydrogen atom ([H])", "bond_dissociation_enthalpy_ev": 4.872}
{"bond": "C-H", "radicals_formed": "C=Cc1n[c]c(CN)cn1 + hydrogen atom ([H])", "bond_dissociation_enthalpy_ev": 4.571}
{"bond": "C-H", "radicals_formed": "C=Cc1ncc([CH]N)cn1 + hydrogen atom ([H])", "bond_dissociation_enthalpy_ev": 3.417}
{"bond": "N-H", "radicals_formed": "C=Cc1ncc(C[NH])cn1 + hydrogen atom ([H])", "bond_dissociation_enthalpy_ev": 4.357}

### C=Cc1ncc(CO)cn1

{"bond": "C-C", "radicals_formed": "vinyl radical ([CH]=C) + OCc1cn[c]nc1", "bond_dissociation_enthalpy_ev": 4.993}
{"bond": "C-C", "radicals_formed": "C=Cc1nc[c]cn1 + [CH2]O", "bond_dissociation_enthalpy_ev": 4.366}
{"bond": "C-O", "radicals_formed": "[CH2]c1cnc(C=C)nc1 + hydroxyl radical ([OH])", "bond_dissociation_enthalpy_ev": 3.467}
{"bond": "C-H", "radicals_formed": "[CH]=Cc1ncc(CO)cn1 + hydrogen atom ([H])", "bond_dissociation_enthalpy_ev": 4.878}
{"bond": "C-H", "radicals_formed": "C=[C]c1ncc(CO)cn1 + hydrogen atom ([H])", "bond_dissociation_enthalpy_ev": 4.877}
{"bond": "C-H", "radicals_formed": "C=Cc1n[c]c(CO)cn1 + hydrogen atom ([H])", "bond_dissociation_enthalpy_ev": 4.578}
{"bond": "C-H", "radicals_formed": "C=Cc1ncc([CH]O)cn1 + hydrogen atom ([H])", "bond_dissociation_enthalpy_ev": 3.554}
{"bond": "O-H", "radicals_formed": "C=Cc1ncc(C[O])cn1 + hydrogen atom ([H])", "bond_dissociation_enthalpy_ev": 4.584}

### C=Cc1ncc(N)cn1

{"bond": "C-C", "radicals_formed": "vinyl radical ([CH]=C) + Nc1cn[c]nc1", "bond_dissociation_enthalpy_ev": 5.016}
{"bond": "C-N", "radicals_formed": "C=Cc1nc[c]cn1 + amino radical ([NH2])", "bond_dissociation_enthalpy_ev": 4.563}
{"bond": "C-H", "radicals_formed": "[CH]=Cc1ncc(N)cn1 + hydrogen atom ([H])", "bond_dissociation_enthalpy_ev": 4.873}
{"bond": "C-H", "radicals_formed": "C=[C]c1ncc(N)cn1 + hydrogen atom ([H])", "bond_dissociation_enthalpy_ev": 4.856}
{"bond": "C-H", "radicals_formed": "C=Cc1n[c]c(N)cn1 + hydrogen atom ([H])", "bond_dissociation_enthalpy_ev": 4.557}
{"bond": "N-H", "radicals_formed": "C=Cc1ncc([NH])cn1 + hydrogen atom ([H])", "bond_dissociation_enthalpy_ev": 3.897}

### C=Cc1ncc(NC(C)=O)cn1

{"bond": "C-C", "radicals_formed": "vinyl radical ([CH]=C) + CC(=O)Nc1cn[c]nc1", "bond_dissociation_enthalpy_ev": 5.021}
{"bond": "C-N", "radicals_formed": "C=Cc1nc[c]cn1 + CC([NH])=O", "bond_dissociation_enthalpy_ev": 4.783}
{"bond": "C-N", "radicals_formed": "C=Cc1ncc([NH])cn1 + acetyl radical (C[C]=O)", "bond_dissociation_enthalpy_ev": 3.530}
{"bond": "C-C", "radicals_formed": "C=Cc1ncc(N[C]=O)cn1 + methyl radical ([CH3])", "bond_dissociation_enthalpy_ev": 3.859}
{"bond": "C-H", "radicals_formed": "[CH]=Cc1ncc(NC(C)=O)cn1 + hydrogen atom ([H])", "bond_dissociation_enthalpy_ev": 4.876}
{"bond": "C-H", "radicals_formed": "C=[C]c1ncc(NC(C)=O)cn1 + hydrogen atom ([H])", "bond_dissociation_enthalpy_ev": 4.866}
{"bond": "C-H", "radicals_formed": "C=Cc1n[c]c(NC(C)=O)cn1 + hydrogen atom ([H])", "bond_dissociation_enthalpy_ev": 4.546}
{"bond": "N-H", "radicals_formed": "C=Cc1ncc([N]C(C)=O)cn1 + hydrogen atom ([H])", "bond_dissociation_enthalpy_ev": 4.143}
{"bond": "C-H", "radicals_formed": "[CH2]C(=O)Nc1cnc(C=C)nc1 + hydrogen atom ([H])", "bond_dissociation_enthalpy_ev": 4.249}

### C=Cc1ncc(O)cn1

{"bond": "C-C", "radicals_formed": "vinyl radical ([CH]=C) + Oc1cn[c]nc1", "bond_dissociation_enthalpy_ev": 5.022}
{"bond": "C-O", "radicals_formed": "C=Cc1nc[c]cn1 + hydroxyl radical ([OH])", "bond_dissociation_enthalpy_ev": 4.830}
{"bond": "C-H", "radicals_formed": "[CH]=Cc1ncc(O)cn1 + hydrogen atom ([H])", "bond_dissociation_enthalpy_ev": 4.877}
{"bond": "C-H", "radicals_formed": "C=[C]c1ncc(O)cn1 + hydrogen atom ([H])", "bond_dissociation_enthalpy_ev": 4.865}
{"bond": "C-H", "radicals_formed": "C=Cc1n[c]c(O)cn1 + hydrogen atom ([H])", "bond_dissociation_enthalpy_ev": 4.544}
{"bond": "O-H", "radicals_formed": "C=Cc1ncc([O])cn1 + hydrogen atom ([H])", "bond_dissociation_enthalpy_ev": 3.722}

### C=Cc1ncc(OC(C)=O)cn1

{"bond": "C-C", "radicals_formed": "vinyl radical ([CH]=C) + CC(=O)Oc1cn[c]nc1", "bond_dissociation_enthalpy_ev": 5.017}
{"bond": "C-O", "radicals_formed": "C=Cc1nc[c]cn1 + CC([O])=O", "bond_dissociation_enthalpy_ev": 4.334}
{"bond": "C-O", "radicals_formed": "C=Cc1ncc([O])cn1 + acetyl radical (C[C]=O)", "bond_dissociation_enthalpy_ev": 3.228}
{"bond": "C-C", "radicals_formed": "C=Cc1ncc(O[C]=O)cn1 + methyl radical ([CH3])", "bond_dissociation_enthalpy_ev": 4.136}
{"bond": "C-H", "radicals_formed": "[CH]=Cc1ncc(OC(C)=O)cn1 + hydrogen atom ([H])", "bond_dissociation_enthalpy_ev": 4.877}
{"bond": "C-H", "radicals_formed": "C=[C]c1ncc(OC(C)=O)cn1 + hydrogen atom ([H])", "bond_dissociation_enthalpy_ev": 4.874}
{"bond": "C-H", "radicals_formed": "C=Cc1n[c]c(OC(C)=O)cn1 + hydrogen atom ([H])", "bond_dissociation_enthalpy_ev": 4.623}
{"bond": "C-H", "radicals_formed": "[CH2]C(=O)Oc1cnc(C=C)nc1 + hydrogen atom ([H])", "bond_dissociation_enthalpy_ev": 4.271}